Conformers, computed (isolated molecules, atoms numbered as in the SMILES, hydrogens last, ±0.1 kcal/mol):

CC(=O)[C@H](C)CF

conformer: shape | energy above the lowest (kcal/mol)
- 1: C1-C2-C4-C5 -69°; C2-C4-C6-F7 -175° | 0.00
- 2: C1-C2-C4-C5 88°; C2-C4-C6-F7 -56° | 0.65

CC(=O)[C@H](C)CS(C)(=O)=O

- 1: C1-C2-C4-C5 -93°; C2-C4-C6-S7 -63°; C4-C6-S7-C8 107° | 0.00
- 2: C1-C2-C4-C5 -102°; C2-C4-C6-S7 -80°; C4-C6-S7-C8 164° | 0.68
- 3: C1-C2-C4-C5 -72°; C2-C4-C6-S7 -160°; C4-C6-S7-C8 172° | 1.72
- 4: C1-C2-C4-C5 -9°; C2-C4-C6-S7 75°; C4-C6-S7-C8 -152° | 2.49

CC(=O)C[C@H](C)C(F)(F)F

- 1: C1-C2-C4-C5 172°; C2-C4-C5-C6 -73°; C4-C5-C7-F8 -59° | 0.00
- 2: C1-C2-C4-C5 -144°; C2-C4-C5-C6 -157°; C4-C5-C7-F8 -51° | 1.15
- 3: C1-C2-C4-C5 -84°; C2-C4-C5-C6 -69°; C4-C5-C7-F8 -179° | 1.99
- 4: C1-C2-C4-C5 111°; C2-C4-C5-C6 60°; C4-C5-C7-F8 67° | 2.65
- 5: C1-C2-C4-C5 -62°; C2-C4-C5-C6 70°; C4-C5-C7-F8 -53° | 5.00